Proton affinities, calculated (isolated molecules, 298.15 K, machine-learned potential, ±2 kJ/mol)

**C=CC(Cc1cccs1)OC(C)=O**

ion formed: atom; proton affinity (kJ/mol)
- C=CC(Cc1cccs1)OC(C)=[OH+]: O; 868
- C=CC(Cc1cccs1)[OH+]C(C)=O: O; 797

**C=CCC(C)OC(C)=O**

- C=CCC(C)OC(C)=[OH+]: O; 851
- C=CCC(C)[OH+]C(C)=O: O; 780